## Enthalpies of isomers of C8H13NO2, calculated (isolated molecules, 298.15 K, ±0.009 eV)

| isomer | enthalpy above the lowest of these (eV) |
| --- | --- |
| COC(=O)/C=C/C=N/C(C)C | 0.000 |
| COC(=O)/C=C\C=N\C(C)C | 0.059 |
| COC(=O)/C=C\C=N/C(C)C | 0.299 |
| COC(=O)/C=C/C=N\C(C)C | 0.164 |